Reaction thermochemistry (computed, gas phase, 298.15 K, ±0.02 to 0.05 eV):

reaction                                                                                                                               ΔH (eV)  ΔG (eV)
O=C(C=CO)CCl + O (water) = O=C(CCl)CC(O)O                                                                                              -0.261   0.209
O=C(C=CO)CCl + NO (hydroxylamine) = OC=CC(CCl)=NO + O (water)                                                                          -0.235   -0.168
O=C(C=CO)CCl + O (water) = OC=CC(O)(O)CCl                                                                                              0.039    0.549
O=C(C=CO)CCl + Br (hydrogen bromide) = O=C(CCl)CC(O)Br                                                                                 -0.304   0.149
O=C(C=CO)CCl + [H][H] (hydrogen) = O=C(CCl)CCO                                                                                         -0.695   -0.351
O=C(C=CO)CCl + C (methane) = CC=CO + O=CCCl                                                                                            0.900    0.728
O=C(C=CO)CCl + CN (methylamine) = CN=C(C=CO)CCl + O (water)                                                                            0.289    0.320
O=C(C=CO)CCl + BrBr (bromine) = O=C(CCl)C(Br)C(O)Br                                                                                    -0.641   -0.156
O=C(C=CO)C[SiH3] + Cl (hydrogen chloride) = O=C(C[SiH3])C(Cl)CO                                                                        0.090    0.535
O=C(C=CO)C[SiH3] + ClCl (chlorine) = O=C(C=CO)C([SiH3])Cl + Cl (hydrogen chloride)                                                     -1.062   -1.031
O=C(C=CO)C[SiH3] + BrBr (bromine) = O=C(C[SiH3])C(Br)C(O)Br                                                                            -0.665   -0.178
O=C(C=CO)C[SiH3] + [H][H] (hydrogen) = OC=CC(O)C[SiH3]                                                                                 -0.074   0.291
O=C(C=CO)C[SiH3] + Br (hydrogen bromide) = O=C(C[SiH3])C(Br)CO                                                                         -0.096   0.351
O=C(C=CO)C[SiH3] + NO (hydroxylamine) = OC=CC(C[SiH3])=NO + O (water)                                                                  -0.332   -0.272
O=C(C=CO)C[SiH3] + O (water) = OC=CC(O)(O)C[SiH3]                                                                                      0.220    0.730
O=C(C=CO)C[SiH3] + O (water) = O=C(C[SiH3])CC(O)O                                                                                      -0.285   0.214
O=C(C=CO)Cc1ccc(C(F)(F)F)cc1 + Br (hydrogen bromide) = O=C(Cc1ccc(C(F)(F)F)cc1)CC(O)Br                                                 -0.210   0.235
O=C(C=CO)Cc1ccc(C(F)(F)F)cc1 + C=CC=C (1,3-butadiene) = O=C(Cc1ccc(C(F)(F)F)cc1)C1CC=CCC1O                                             -1.242   -0.594
O=C(C=CO)Cc1ccc(C(F)(F)F)cc1 + BrBr (bromine) = O=C(Cc1ccc(C(F)(F)F)cc1)C(Br)C(O)Br                                                    -0.696   -0.178
O=C(C=CO)Cc1ccc(C(F)(F)F)cc1 + [H][H] (hydrogen) = O=C(CCO)Cc1ccc(C(F)(F)F)cc1                                                         -0.704   -0.352
O=C(C=CO)Cc1ccc(C(F)(F)F)cc1 + C (methane) = CC(=O)C=CO + Cc1ccc(C(F)(F)F)cc1                                                          0.059    -0.105
O=C(C=CO)Cc1ccc(C(F)(F)F)cc1 + Br (hydrogen bromide) = O=C(Cc1ccc(C(F)(F)F)cc1)C(Br)CO                                                 -0.109   0.358
O=C(C=CO)Cc1ccc(C(F)(F)F)cc1 + O[N+](=O)[O-] (nitric acid) = O=C(C=CO)Cc1ccc(C(F)(F)F)cc1[N+](=O)[O-] + O (water)                      -1.189   -1.097
O=C(C=CO)Cc1ccc(C(F)(F)F)cc1 + CO (methanol) = COC(O)(C=CO)Cc1ccc(C(F)(F)F)cc1                                                         0.089    0.633
O=C(C=CO)Cc1ccc(Cl)cc1 + O (water) = O=C(Cc1ccc(Cl)cc1)CC(O)O                                                                          -0.270   0.207
O=C(C=CO)Cc1ccc(Cl)cc1 + Br (hydrogen bromide) = O=C(Cc1ccc(Cl)cc1)C(Br)CO                                                             -0.044   0.404
O=C(C=CO)Cc1ccc(Cl)cc1 + O (water) = O=C(Cc1ccc(Cl)cc1)C(O)CO                                                                          0.083    0.556
O=C(C=CO)Cc1ccc(Cl)cc1 + Cl (hydrogen chloride) = O=C(Cc1ccc(Cl)cc1)CC(O)Cl                                                            -0.257   0.214
O=C(C=CO)Cc1ccc(Cl)cc1 + Br (hydrogen bromide) = O=C(Cc1ccc(Cl)cc1)CC(O)Br                                                             -0.329   0.142
O=C(C=CO)Cc1ccc(Cl)cc1 + CN (methylamine) = CN=C(C=CO)Cc1ccc(Cl)cc1 + O (water)                                                        -0.054   0.007
O=C(C=CO)Cc1ccc(Cl)cc1 + O[N+](=O)[O-] (nitric acid) = O=C(C=CO)Cc1ccc(Cl)c([N+](=O)[O-])c1 + O (water)                                -1.005   -0.935
O=C(C=CO)Cc1ccc(Cl)cc1 + Cl (hydrogen chloride) = O=C(Cc1ccc(Cl)cc1)C(Cl)CO                                                            -0.001   0.455
O=C(C=CO)Cc1ccco1 + ClCl (chlorine) = O=C(C=CO)C(Cl)c1ccco1 + Cl (hydrogen chloride)                                                   -1.092   -1.065
O=C(C=CO)Cc1ccco1 + C (methane) = C=CO (vinyl alcohol) + CC(=O)Cc1ccco1 (2-(2-oxopropyl)furan)                                         0.627    0.490
O=C(C=CO)Cc1ccco1 + [H][H] (hydrogen) = O=C(CCO)Cc1ccco1                                                                               -0.706   -0.356
O=C(C=CO)Cc1ccco1 + ClCl (chlorine) = O=C(C=CO)Cc1cc(Cl)co1 + Cl (hydrogen chloride)                                                   -1.122   -1.093
O=C(C=CO)Cc1ccco1 + CO (methanol) = COC(O)(C=CO)Cc1ccco1                                                                               0.016    0.602
O=C(C=CO)Cc1ccco1 + C=CC=C (1,3-butadiene) = O=C(Cc1ccco1)C1CC=CCC1O                                                                   -1.247   -0.607
O=C(C=CO)Cc1ccco1 + Br (hydrogen bromide) = O=C(Cc1ccco1)CC(O)Br                                                                       -0.338   0.129
O=C(C=CO)Cc1ccco1 + [H][H] (hydrogen) = OC=CC(O)Cc1ccco1                                                                               -0.293   0.097
O=C(O)CC(=O)C=CO + O (water) = O=C(O)CC(=O)C(O)CO                                                                                      0.049    0.529
O=C(O)CC(=O)C=CO + O (water) = O=C(O)CC(O)(O)C=CO                                                                                      -0.057   0.438
O=C(O)CC(=O)C=CO + CO (methanol) = COC(O)(C=CO)CC(=O)O                                                                                 0.075    0.591
O=C(O)CC(=O)C=CO + C (methane) = CCC(=O)C=CO + O=CO (formic acid)                                                                      0.282    0.171
O=C(O)CC(=O)C=CO + Cl (hydrogen chloride) = O=C(O)CC(=O)C(Cl)CO                                                                        0.066    0.475
O=C(O)CC(=O)C=CO + C (methane) = C=CO (vinyl alcohol) + CC(=O)CC(=O)O                                                                  0.608    0.459
O=C(O)CC(=O)C=CO + CO (methanol) = COC(=O)CC(=O)C=CO + O (water)                                                                       -0.223   -0.186
O=C(O)CC(=O)C=CO + CN (methylamine) = CN=C(C=CO)CC(=O)O + O (water)                                                                    -0.059   -0.025
O=C(O)CC(O)=CC(=O)CCCO + O (water) = O=C(O)CC(O)=CC(O)(O)CCCO                                                                          0.112    0.660
O=C(O)CC(O)=CC(=O)CCCO + NO (hydroxylamine) = O=C(O)CC(O)=CC(CCCO)=NO + O (water)                                                      -0.282   -0.227
O=C(O)CC(O)=CC(=O)CCCO + Br (hydrogen bromide) = O=C(O)CC(O)C(Br)C(=O)CCCO                                                             -0.140   0.373
O=C(O)CC(O)=CC(=O)CCCO + C (methane) = CC(=O)O (acetic acid) + CC(O)=CC(=O)CCCO                                                        -0.093   -0.187
O=C(O)CC(O)=CC(=O)CCCO + [H][H] (hydrogen) = O=C(O)CC(O)=CC(O)CCCO                                                                     -0.134   0.233
O=C(O)CC(O)=CC(=O)CCCO + C#N (hydrogen cyanide) = N#CC(O)(C=C(O)CC(=O)O)CCCO                                                           -0.265   0.317
O=C(O)CC(O)=CC(=O)CCCO + [H][H] (hydrogen) = O=C(O)CC(O)CC(=O)CCCO                                                                     -0.773   -0.344
O=C(O)CC(O)=CC(=O)CCCO = CC(O)=CC(=O)CCCO + O=C=O (carbon dioxide)                                                                     -0.487   -0.927
O=C(O)CC(O)=CC(=O)COc1ccccc1 + ClCl (chlorine) = O=C(O)CC(O)=CC(=O)C(Cl)Oc1ccccc1 + Cl (hydrogen chloride)                             -1.231   -1.219
O=C(O)CC(O)=CC(=O)COc1ccccc1 + O (water) = O=C(O)CC(O)(O)CC(=O)COc1ccccc1                                                              -0.273   0.225
O=C(O)CC(O)=CC(=O)COc1ccccc1 + CO (methanol) = COC(O)(C=C(O)CC(=O)O)COc1ccccc1                                                         -0.052   0.493
O=C(O)CC(O)=CC(=O)COc1ccccc1 + C (methane) = CCOc1ccccc1 + O=CC=C(O)CC(=O)O                                                            0.331    0.180
O=C(O)CC(O)=CC(=O)COc1ccccc1 + CN (methylamine) = CNC(=O)CC(O)=CC(=O)COc1ccccc1 + O (water)                                            -0.309   -0.269
O=C(O)CC(O)=CC(=O)COc1ccccc1 + C=CC=C (1,3-butadiene) = O=C(O)CC1(O)CC=CCC1C(=O)COc1ccccc1                                             -1.319   -0.638
O=C(O)CC(O)=CC(=O)COc1ccccc1 + CO (methanol) = COC(=O)CC(O)=CC(=O)COc1ccccc1 + O (water)                                               -0.224   -0.166
O=C(O)CC(O)=CC(=O)COc1ccccc1 + ClCl (chlorine) = O=C(O)CC(O)=CC(=O)COc1ccccc1Cl + Cl (hydrogen chloride)                               -1.199   -1.164
O=CC(O)=CC(=O)Cc1ccc([N+](=O)[O-])cc1 + 3 [H][H] (hydrogen) = Nc1ccc(CC(=O)C=C(O)C=O)cc1 + 2 O (water)                                 -4.777   -4.646
O=CC(O)=CC(=O)Cc1ccc([N+](=O)[O-])cc1 + C#N (hydrogen cyanide) = N#CC(O)C(O)=CC(=O)Cc1ccc([N+](=O)[O-])cc1                             -0.540   -0.047
O=CC(O)=CC(=O)Cc1ccc([N+](=O)[O-])cc1 + CO (methanol) = COC(O)C(O)=CC(=O)Cc1ccc([N+](=O)[O-])cc1                                       -0.504   0.053
O=CC(O)=CC(=O)Cc1ccc([N+](=O)[O-])cc1 + NO (hydroxylamine) = O=CC(O)=CC(Cc1ccc([N+](=O)[O-])cc1)=NO + O (water)                        -0.456   -0.377
O=CC(O)=CC(=O)Cc1ccc([N+](=O)[O-])cc1 + NO (hydroxylamine) = O=C(C=C(O)C=NO)Cc1ccc([N+](=O)[O-])cc1 + O (water)                        -0.649   -0.590
O=CC(O)=CC(=O)Cc1ccc([N+](=O)[O-])cc1 + O[N+](=O)[O-] (nitric acid) = O=CC(O)=CC(=O)Cc1ccc([N+](=O)[O-])cc1[N+](=O)[O-] + O (water)    -1.121   -1.033
O=CC(O)=CC(=O)Cc1ccc([N+](=O)[O-])cc1 + O[N+](=O)[O-] (nitric acid) = O=CC(O)=CC(=O)Cc1ccc([N+](=O)[O-])c([N+](=O)[O-])c1 + O (water)  -0.809   -0.736
O=CC(O)=CC(=O)Cc1ccc([N+](=O)[O-])cc1 + C#N (hydrogen cyanide) = N#CC(O)(C=C(O)C=O)Cc1ccc([N+](=O)[O-])cc1                             -0.220   0.276
O=CCC(=O)C=C(O)B(O)O + O (water) = O=CCC(=O)CC(O)(O)B(O)O                                                                              0.031    0.506
O=CCC(=O)C=C(O)B(O)O + C (methane) = CC=C(O)B(O)O + O=CCC=O                                                                            0.887    0.716
O=CCC(=O)C=C(O)B(O)O + Cl (hydrogen chloride) = O=CCC(=O)C(Cl)C(O)B(O)O                                                                0.163    0.627
O=CCC(=O)C=C(O)B(O)O + C=CC=C (1,3-butadiene) = O=CCC(=O)C1CC=CCC1(O)B(O)O                                                             -1.004   -0.373
O=CCC(=O)C=C(O)B(O)O + O (water) = O=CCC(=O)C(O)C(O)B(O)O                                                                              0.149    0.653
O=CCC(=O)C=C(O)B(O)O + O (water) = O=CCC(O)(O)C=C(O)B(O)O                                                                              0.069    0.584
O=CCC(=O)C=C(O)B(O)O + O (water) = O=C(C=C(O)B(O)O)CC(O)O                                                                              -0.362   0.149
O=CCC(=O)C=C(O)B(O)O + C (methane) = CCC=O (propanal) + O=CC=C(O)B(O)O                                                                 0.318    0.229
O=CCC(=O)C=C(O)[SiH3] + CO (methanol) = COC(O)(C=C(O)[SiH3])CC=O                                                                       -0.084   0.463
O=CCC(=O)C=C(O)[SiH3] + O (water) = O=C(C=C(O)[SiH3])CC(O)O                                                                            -0.452   0.078
O=CCC(=O)C=C(O)[SiH3] + [H][H] (hydrogen) = O=C(C=C(O)[SiH3])CCO                                                                       -0.903   -0.497
O=CCC(=O)C=C(O)[SiH3] + BrBr (bromine) = O=CCC(=O)C(Br)C(O)([SiH3])Br                                                                  -0.646   -0.140
O=CCC(=O)C=C(O)[SiH3] + C#N (hydrogen cyanide) = N#CC(O)(C=C(O)[SiH3])CC=O                                                             -0.136   0.370
O=CCC(=O)C=C(O)[SiH3] + Br (hydrogen bromide) = O=CCC(=O)C(Br)C(O)[SiH3]                                                               0.015    0.487
O=CCC(=O)C=C(O)[SiH3] + [H][H] (hydrogen) = O=CCC(=O)CC(O)[SiH3]                                                                       -0.561   -0.170
O=CCC(=O)C=C(O)[SiH3] + NO (hydroxylamine) = O=CCC(C=C(O)[SiH3])=NO + O (water)                                                        -0.395   -0.333
C#CCC(=O)C=[N+]=[N-] + O (water) = C#CCC(=O)CO + N#N (nitrogen)                                                                        -2.234   -2.210
C#CCC(=O)C=[N+]=[N-] + CO (methanol) = C#CCC(O)(C=[N+]=[N-])OC                                                                         -0.121   0.427
C#CCC(=O)C=[N+]=[N-] + C (methane) = C#CC (propyne) + CC(=O)C=[N+]=[N-]                                                                -0.007   -0.072
C#CCC(=O)C=[N+]=[N-] + CN (methylamine) = C#CCC(C=[N+]=[N-])=NC + O (water)                                                            -0.004   0.053
C#CCC(=O)C=[N+]=[N-] + C (methane) = C#CCC(C)=O ((2-oxopropyl)acetylene) + C=[N+]=[N-] (diazomethane)                                  0.407    0.317
C#CCC(=O)C=[N+]=[N-] + O (water) = C#CCC(O)(O)C=[N+]=[N-]                                                                              0.055    0.550
C#CCC(=O)C=[N+]=[N-] + [H][H] (hydrogen) = C#CCC(O)C=[N+]=[N-]                                                                         -0.361   0.002
C#CCC(=O)C=[N+]=[N-] + ClCl (chlorine) = C#CC(Cl)C(=O)C=[N+]=[N-] + Cl (hydrogen chloride)                                             -1.090   -1.081